## Calculated deprotonation enthalpies (gas phase, 298.15 K, machine-learned potential, ±3 kJ/mol)

### O=CC(NC(=O)c1ccccc1)C(F)(F)F

ion formed                       atom  deprotonation enthalpy (kJ/mol)
O=CC([N-]C(=O)c1ccccc1)C(F)(F)F  N     1401
O=C[C-](NC(=O)c1ccccc1)C(F)(F)F  C     1410

### CN(C)C(N)C(=O)NCCc1ccccc1

ion formed                     atom  deprotonation enthalpy (kJ/mol)
CN(C)C(N)C(=O)[N-]CCc1ccccc1   N     1484
CN(C)[C-](N)C(=O)NCCc1ccccc1   C     1557
CN(C)C([NH-])C(=O)NCCc1ccccc1  N     1569